**Computed conformers (isolated molecules, atoms numbered as in the SMILES, hydrogens last, machine-learned potential, ±0.004 eV)**

CC(C)[C@H]1C[C@H](Br)CO1:

| conformer | shape | relative energy (eV) |
| --- | --- | --- |
| 1 | C1-C2-C4-C5 -174° | 0.000 |
| 2 | C1-C2-C4-C5 -176° | 0.001 |
| 3 | C1-C2-C4-C5 -55° | 0.020 |
| 4 | C1-C2-C4-C5 179° | 0.022 |
| 5 | C1-C2-C4-C5 177° | 0.036 |

CC(C)[C@H]1C[C@H](CN)CO1:

| conformer | shape | relative energy (eV) |
| --- | --- | --- |
| 1 | C1-C2-C4-C5 62°; C5-C6-C7-N8 -49°; C6-C7-N8-H24 -176° | 0.000 |
| 2 | C1-C2-C4-C5 -177°; C5-C6-C7-N8 179°; C6-C7-N8-H24 170° | 0.003 |
| 3 | C1-C2-C4-C5 61°; C5-C6-C7-N8 -178°; C6-C7-N8-H24 74° | 0.017 |
| 4 | C1-C2-C4-C5 -55°; C5-C6-C7-N8 -177°; C6-C7-N8-H24 177° | 0.020 |
| 5 | C1-C2-C4-C5 -176°; C5-C6-C7-N8 68°; C6-C7-N8-H24 172° | 0.030 |

CC(C)[C@H]1C[C@@H](CN)CO1:

| conformer | shape | relative energy (eV) |
| --- | --- | --- |
| 1 | C1-C2-C4-C5 -61°; C5-C6-C7-N8 -179°; C6-C7-N8-H24 73° | 0.000 |
| 2 | C1-C2-C4-C5 -177°; C5-C6-C7-N8 -66°; C6-C7-N8-H24 68° | 0.011 |
| 3 | C1-C2-C4-C5 -176°; C5-C6-C7-N8 -179°; C6-C7-N8-H24 175° | 0.018 |
| 4 | C1-C2-C4-C5 -176°; C5-C6-C7-N8 178°; C6-C7-N8-H24 -59° | 0.024 |
| 5 | C1-C2-C4-C5 -60°; C5-C6-C7-N8 -67°; C6-C7-N8-H24 -176° | 0.039 |

CC(C)[C@H]1C[C@@H](F)CO1:

| conformer | shape | relative energy (eV) |
| --- | --- | --- |
| 1 | C1-C2-C4-C5 62° | 0.000 |
| 2 | C1-C2-C4-C5 -173° | 0.047 |
| 3 | C1-C2-C4-C5 67° | 0.107 |
| 4 | C1-C2-C4-C5 -60° | 0.118 |

CC(C)[C@H]1C[C@H](O)CO1:

| conformer | shape | relative energy (eV) |
| --- | --- | --- |
| 1 | C1-C2-C4-C5 62°; C5-C6-O7-H21 -69° | 0.000 |
| 2 | C1-C2-C4-C5 61°; C5-C6-O7-H21 -169° | 0.021 |
| 3 | C1-C2-C4-C5 172°; C5-C6-O7-H21 -69° | 0.029 |
| 4 | C1-C2-C4-C5 176°; C5-C6-O7-H21 -170° | 0.059 |
| 5 | C1-C2-C4-C5 179°; C5-C6-O7-H21 170° | 0.086 |

CC(C)[C@H]1C[C@H]([N+](=O)[O-])CO1:

| conformer | shape | relative energy (eV) |
| --- | --- | --- |
| 1 | C1-C2-C4-C5 -175°; C5-C6-N7-O8 148° | 0.000 |
| 2 | C1-C2-C4-C5 64°; C5-C6-N7-O8 -39° | 0.038 |
| 3 | C1-C2-C4-C5 173°; C5-C6-N7-O8 -41° | 0.047 |